Calculated positions (Å) and forces (kJ/mol/Å, ±0.9), distorted molecules. Atoms in the order of the SMILES, hydrogens last

CCC/C(CN)=N\C:

Energy above the relaxed shape: 15.3 kJ/mol

atom  x (Å)   y (Å)   z (Å)   Fx (kJ/mol/Å)  Fy (kJ/mol/Å)  Fz (kJ/mol/Å)
C1    2.667   1.203   -0.520  -64.2          156.4          -148.3
C2    1.556   0.179   -0.349  -5.4           10.9           -6.2
C3    0.262   0.817   0.165   1.5            -1.7           0.8
C4    -0.824  -0.209  0.375   -0.8           0.0            -1.9
C5    -0.870  -0.819  1.761   0.9            -0.8           -0.6
N6    -1.768  -1.938  1.955   0.6            -1.7           -0.9
N7    -1.681  -0.590  -0.485  0.5            0.3            2.1
C8    -1.671  0.014   -1.808  1.0            -0.4           -2.9
H9    3.582   0.738   -0.881  -1.1           6.1            -7.5
H10   2.891   1.696   0.426   -3.1           7.3            -5.5
H11   2.347   2.051   -1.306  68.9           -178.0         166.7
H12   1.873   -0.598  0.349   3.1            -0.1           2.1
H13   1.360   -0.322  -1.298  -0.3           -1.0           -1.2
H14   -0.067  1.593   -0.527  1.0            -0.3           -0.8
H15   0.469   1.308   1.120   -0.2           0.8            0.5
H16   0.144   -1.118  2.043   -0.6           -0.3           0.1
H17   -1.140  -0.018  2.455   -0.3           0.8            1.1
H18   -2.657  -1.703  1.529   -0.1           0.2            0.1
H19   -1.432  -2.724  1.412   -0.6           1.3            0.7
H20   -0.669  0.213   -2.195  -0.7           0.4            0.5
H21   -2.179  -0.653  -2.500  0.1            0.3            1.0
H22   -2.223  0.955   -1.791  -0.3           -0.3           0.2

O=C(O)C[C@@H]1C=CCC[C@@H]1CCO:

Energy above the relaxed shape: 476.2 kJ/mol

atom  x (Å)   y (Å)   z (Å)   Fx (kJ/mol/Å)  Fy (kJ/mol/Å)  Fz (kJ/mol/Å)
O1    -3.111  0.575   -0.355  3.1            -120.6         -214.6
C2    -2.604  -0.423  -0.869  352.9          -43.0          837.2
O3    -2.665  -0.934  -2.010  91.9           -232.0         -146.2
C4    -1.589  -1.365  0.100   -481.4         -137.4         -175.7
C5    -0.201  -1.273  -0.241  208.8          217.5          -343.2
C6    0.721   -1.848  0.687   -1169.4        -818.0         38.9
C7    1.876   -1.661  0.925   1012.8         167.8          376.9
C8    2.562   -0.426  0.420   116.2          -33.0          361.7
C9    1.882   0.225   -0.628  -458.0         -249.3         -286.8
C10   0.283   0.188   -0.344  -17.3          281.1          -247.7
C11   -0.123  1.188   0.807   436.0          -190.2         115.5
C12   -0.060  2.690   0.496   -38.4          -510.3         -607.6
O13   -1.085  2.834   -0.536  136.1          181.3          -13.7
H14   -3.176  -0.293  -2.377  -277.5         258.6          -346.6
H15   -2.039  -2.480  0.003   112.1          231.8          36.1
H16   -1.744  -0.995  1.070   -50.7          19.0           132.9
H17   -0.053  -1.728  -1.292  -2.0           49.7           139.5
H18   0.110   -2.928  1.167   197.8          275.5          -93.3
H19   2.451   -2.291  1.690   -78.7          94.0           -126.9
H20   3.515   -0.798  0.202   180.0          25.0           -55.9
H21   2.628   0.292   1.274   41.1           -64.6          -23.5
H22   2.135   1.157   -0.952  99.9           262.9          -16.8
H23   1.967   -0.389  -1.555  -1.7           22.6           36.6
H24   -0.181  0.664   -1.280  52.4           -71.5          97.5
H25   0.740   0.918   1.570   -171.3         81.2           -65.7
H26   -1.022  0.865   1.276   -84.2          30.0           25.9
H27   -0.148  3.160   1.325   -149.6         349.3          515.3
H28   0.917   3.019   0.088   -67.6          -40.6          -33.0
H29   -1.948  2.471   -0.351  6.5            -36.9          83.2